# Reaction enthalpies from bond strengths, calculated (gas phase, 298.15 K, bond dissociation enthalpies in kJ/mol, from a machine-learned potential, ±2 kJ/mol)

CC(=O)OCC(=O)N(C)CC(C)(C)C + hydrogen chloride (Cl) -> acetyl chloride (CC(=O)Cl) + CN(CC(C)(C)C)C(=O)CO: ΔH 38.5 kJ/mol
  broken: C-O in CC(=O)OCC(=O)N(C)CC(C)(C)C 418.4, Cl-H in hydrogen chloride (Cl) 431.1
  formed: C-Cl in acetyl chloride (CC(=O)Cl) 352.4, O-H in CN(CC(C)(C)C)C(=O)CO 458.6

CC(=O)OCC(=O)N(C)CC=O + hydrogen bromide (Br) -> CC(=O)OCC(=O)Br + CNCC=O: ΔH 55.6 kJ/mol
  broken: C-N in CC(=O)OCC(=O)N(C)CC=O 379.1, Br-H in hydrogen bromide (Br) 364.7
  formed: C-Br in CC(=O)OCC(=O)Br 290.2, N-H in CNCC=O 398.0